# Computed electron affinities of radicals (gas phase, 298.15 K, machine-learned potential, ±2 kJ/mol)

radical: anion; electron affinity (kJ/mol)
O=C[C]1CN1c1ccc(Cl)cc1: O=C[C-]1CN1c1ccc(Cl)cc1; 198